Calculated enthalpies of isomers (isolated molecules, 298.15 K, ±0.2 kcal/mol)

C6H9NO4

isomer: ΔH relative to the lowest isomer listed (kcal/mol)
- O=C1CC[C@@H]([N+](=O)[O-])C[C@H]1O: 0.0
- O=C1CC[C@@H]([N+](=O)[O-])C[C@@H]1O: 0.3

C8H13ClN3O2P

- Cc1nc([P@@](C)CCl)[nH]c1[C@@H](N)C(=O)O: 0.0
- Cc1nc([P@@](C)CCl)[nH]c1[C@H](N)C(=O)O: 0.1

C7H17NOSSi

- C/N=C(/C[S@@](C)=O)[Si](C)(C)C: 0.0
- C/N=C(\C[S@@](C)=O)[Si](C)(C)C: 1.3